Conformers (computed, gas phase, atoms numbered as in the SMILES, hydrogens last, ±0.1 kcal/mol)

COC(=O)[C@]1(/N=N/[C@@H]2CCCCC[C@H](O)C2)CCOC[C@H]1OC

conformer: shape, energy above the lowest (kcal/mol)
1: C1-O2-C3-O4 -3°; O2-C3-C5-N6 -107°; C3-C5-N6-N7 18°; N6-N7-C8-C9 -111°; C13-C14-O15-H39 60°; C3 on C5 equatorial; N6 on C5 axial; O22 on C21 equatorial, 0.00
2: C1-O2-C3-O4 0°; O2-C3-C5-N6 -158°; C3-C5-N6-N7 -119°; N6-N7-C8-C9 -121°; C13-C14-O15-H39 -176°; C3 on C5 equatorial; N6 on C5 axial; O22 on C21 equatorial, 1.21
3: C1-O2-C3-O4 -1°; O2-C3-C5-N6 -162°; C3-C5-N6-N7 -85°; N6-N7-C8-C9 -109°; C13-C14-O15-H39 -68°; C3 on C5 equatorial; N6 on C5 axial; O22 on C21 equatorial, 1.28
4: C1-O2-C3-O4 -1°; O2-C3-C5-N6 -162°; C3-C5-N6-N7 -83°; N6-N7-C8-C9 -119°; C13-C14-O15-H39 49°; C3 on C5 equatorial; N6 on C5 axial; O22 on C21 equatorial, 1.42
5: C1-O2-C3-O4 0°; O2-C3-C5-N6 -34°; C3-C5-N6-N7 -51°; N6-N7-C8-C9 -115°; C13-C14-O15-H39 59°; C3 on C5 equatorial; N6 on C5 axial; O22 on C21 equatorial, 2.13

COC(=O)[C@]1(/N=N/[C@@H]2CCCCC[C@H](O)C2)CCOC[C@@H]1OC

1: C1-O2-C3-O4 2°; O2-C3-C5-N6 -30°; C3-C5-N6-N7 176°; N6-N7-C8-C9 -114°; C13-C14-O15-H39 -64°; C3 on C5 axial; N6 on C5 equatorial; O22 on C21 equatorial, 0.00
2: C1-O2-C3-O4 -2°; O2-C3-C5-N6 161°; C3-C5-N6-N7 -56°; N6-N7-C8-C9 30°; C13-C14-O15-H39 -172°; C3 on C5 axial; N6 on C5 equatorial; O22 on C21 equatorial, 0.57
3: C1-O2-C3-O4 6°; O2-C3-C5-N6 66°; C3-C5-N6-N7 19°; N6-N7-C8-C9 -111°; C13-C14-O15-H39 -66°; C3 on C5 axial; N6 on C5 equatorial; O22 on C21 equatorial, 0.96
4: C1-O2-C3-O4 -2°; O2-C3-C5-N6 163°; C3-C5-N6-N7 -58°; N6-N7-C8-C9 -109°; C13-C14-O15-H39 55°; C3 on C5 axial; N6 on C5 equatorial; O22 on C21 equatorial, 1.12
5: C1-O2-C3-O4 3°; O2-C3-C5-N6 -32°; C3-C5-N6-N7 143°; N6-N7-C8-C9 -108°; C13-C14-O15-H39 -62°, 1.69